# Conformers of C[C@@H]1N[C@@H]1S(C)(=O)=O, computed (isolated molecules, atoms numbered as in the SMILES, hydrogens last, machine-learned potential, ±0.4 kJ/mol)

conformer	shape	relative energy (kJ/mol)
1	N3-C4-S5-C6 96°	0.00
2	N3-C4-S5-C6 -139°	2.00
3	N3-C4-S5-C6 64°	5.12
4	N3-C4-S5-C6 -150°	11.37